# Conformers (computed, isolated molecules, atoms numbered as in the SMILES, hydrogens last, ±0.1 kcal/mol)

## C[S@](=O)[C@@H]1CC[C@H]1S

conformer: shape | relative energy (kcal/mol)
- 1: C1-S2-C4-C5 171°; C6-C7-S8-H18 52° | 0.00
- 2: C1-S2-C4-C5 173°; C6-C7-S8-H18 -152° | 0.88
- 3: C1-S2-C4-C5 -82°; C6-C7-S8-H18 169° | 3.08
- 4: C1-S2-C4-C5 -85°; C6-C7-S8-H18 45° | 4.04

## COCOC(=O)CC(=O)O

- 1: C1-O2-C3-O4 -65°; O2-C3-O4-C5 -78°; C3-O4-C5-O6 -8°; O4-C5-C7-C8 -69°; C5-C7-C8-O9 -6° | 0.00
- 2: C1-O2-C3-O4 76°; O2-C3-O4-C5 -102°; C3-O4-C5-O6 0°; O4-C5-C7-C8 -169°; C5-C7-C8-O9 170°; hydrogen bond O10-H···O6 1.75 Å | 0.09
- 3: C1-O2-C3-O4 72°; O2-C3-O4-C5 177°; C3-O4-C5-O6 1°; O4-C5-C7-C8 -178°; C5-C7-C8-O9 179°; hydrogen bond O10-H···O6 1.74 Å | 0.35
- 4: C1-O2-C3-O4 -71°; O2-C3-O4-C5 172°; C3-O4-C5-O6 6°; O4-C5-C7-C8 79°; C5-C7-C8-O9 -2° | 0.37

## COC(=O)[C@H]1[C@H](C#N)[C@H](C=O)[C@H]1OC

- 1: C1-O2-C3-O4 -3°; O2-C3-C5-C6 171°; C6-C9-C10-O11 -115°; C9-C12-O13-C14 -169° | 0.00
- 2: C1-O2-C3-O4 -4°; O2-C3-C5-C6 166°; C6-C9-C10-O11 -130°; C9-C12-O13-C14 -80° | 0.17
- 3: C1-O2-C3-O4 3°; O2-C3-C5-C6 -16°; C6-C9-C10-O11 -116°; C9-C12-O13-C14 -172° | 1.32
- 4: C1-O2-C3-O4 -3°; O2-C3-C5-C6 -179°; C6-C9-C10-O11 -117°; C9-C12-O13-C14 -83° | 1.49

## COC(=O)[C@H]1[C@H](C#N)[C@H](C=O)[C@@H]1OC

- 1: C1-O2-C3-O4 0°; O2-C3-C5-C6 140°; C6-C9-C10-O11 157°; C9-C12-O13-C14 78° | 0.00
- 2: C1-O2-C3-O4 0°; O2-C3-C5-C6 145°; C6-C9-C10-O11 -12°; C9-C12-O13-C14 -175° | 0.30
- 3: C1-O2-C3-O4 0°; O2-C3-C5-C6 131°; C6-C9-C10-O11 -16°; C9-C12-O13-C14 79° | 1.26

## COC(=O)[C@H]1[C@H](C#N)[C@@H](C=O)[C@H]1OC

- 1: C1-O2-C3-O4 2°; O2-C3-C5-C6 -13°; C6-C9-C10-O11 -21°; C9-C12-O13-C14 -171° | 0.00
- 2: C1-O2-C3-O4 -2°; O2-C3-C5-C6 175°; C6-C9-C10-O11 -26°; C9-C12-O13-C14 -167° | 0.32
- 3: C1-O2-C3-O4 -2°; O2-C3-C5-C6 -177°; C6-C9-C10-O11 170°; C9-C12-O13-C14 -103° | 0.83
- 4: C1-O2-C3-O4 -1°; O2-C3-C5-C6 168°; C6-C9-C10-O11 -152°; C9-C12-O13-C14 -172° | 1.19
- 5: C1-O2-C3-O4 -1°; O2-C3-C5-C6 13°; C6-C9-C10-O11 -154°; C9-C12-O13-C14 -160° | 1.41

## COC(=O)[C@H]1[C@H](C#N)[C@@H](C=O)[C@@H]1OC

- 1: C1-O2-C3-O4 0°; O2-C3-C5-C6 143°; C6-C9-C10-O11 -2°; C9-C12-O13-C14 -178° | 0.00
- 2: C1-O2-C3-O4 -1°; O2-C3-C5-C6 46°; C6-C9-C10-O11 1°; C9-C12-O13-C14 177° | 0.20
- 3: C1-O2-C3-O4 -1°; O2-C3-C5-C6 151°; C6-C9-C10-O11 120°; C9-C12-O13-C14 82° | 0.72